Electron affinities of radicals (computed, gas phase, 298.15 K, machine-learned potential, ±2 kJ/mol)

radical,anion,electron affinity (kJ/mol)
[C]#CCCCCN(C)C,[C-]#CCCCCN(C)C,283
[NH]S(=O)(=O)c1ccccc1COc1ccccc1,[NH-]S(=O)(=O)c1ccccc1COc1ccccc1,366